Isomers (computed, gas phase, 298.15 K)

**C5H11BO3S (±0.02 eV)**

isomer,relative enthalpy (eV)
CCCC(=O)SCB(O)O,0.000
CCCOC(=S)CB(O)O,0.444
C[S@@](=O)[C@H]1CC[C@@H]1B(O)O,1.566

**C11H14O3S (±0.03 eV)**

isomer,relative enthalpy (eV)
CC(=O)c1cccc(CCS(C)(=O)=O)c1,0.000
CCCC(=O)c1cccc(S(C)(=O)=O)c1,0.196
CS(=O)(=O)C/C=C/c1cccc(CO)c1,0.803
CS(=O)(=O)c1cccc(/C=C/CCO)c1,0.868
COc1cccc(/C=C/CS(C)(=O)=O)c1,1.050
COC/C=C/c1cccc(S(C)(=O)=O)c1,1.343

**C6H12NO2P (±0.009 eV)**

isomer,relative enthalpy (eV)
CP(C)CO/C=C/C(N)=O,0.000
CP(C)CO/C=C\C(N)=O,0.064

**C8H12O3 (±0.02 eV)**

isomer,relative enthalpy (eV)
O=C[C@@H](O)CC(=O)CC1CC1,0.000
C=CCC(=O)O[C@@H](C=C)OC,0.152
O=C(/C=C/CCO)C[C@@H]1CO1,0.696
C#CCCO[C@@H]1CC[C@H](O)O1,0.730
O=C(CC1CC1)[C@@H](O)[C@@H]1CO1,0.989

**C9H10FNS (±0.02 eV)**

isomer,relative enthalpy (eV)
CSC(=N)Cc1ccc(F)cc1,0.000
Nc1ccc(C(=S)CCF)cc1,0.085
C/N=C(\S)Cc1ccc(F)cc1,0.183
CS[N@@]1C[C@@H]1c1ccc(F)cc1,1.402

**C14H18N4O4 (±0.04 eV)**

isomer,relative enthalpy (eV)
CCOc1nc2nc([C@@H](O)C3CCC3)nc(NC(C)=O)c2o1,0.000
CC(=O)Cc1nc2ocnc2c(C(=O)O)c1N(C)CN(C)C,0.225
C[C@@H]1CCO[C@](/N=C/c2ccc([C@H](N)C=O)cn2)(C(N)=O)O1,0.248

**C15H20FN7O (±0.015 eV)**

isomer,relative enthalpy (eV)
C[C@@H]1C[C@@](F)(N(C)C)CN[C@@H]1C(=O)Nc1cnc2nncnc2c1,0.000
C[C@@H]1C[C@](F)(N(C)C)CN[C@H]1C(=O)Nc1cnc2nncnc2c1,0.005
C[C@@H]1C[C@](F)(N(C)C)CN[C@@H]1C(=O)Nc1cnc2nncnc2c1,0.007
C[C@@H]1C[C@@](F)(N(C)C)CN[C@H]1C(=O)Nc1cnc2nncnc2c1,0.049

**C8H13NO4 (±0.01 eV)**

isomer,relative enthalpy (eV)
CN(/C=C/CC(=O)O)CCC(=O)O,0.000
CN(/C=C\CC(=O)O)CCC(=O)O,0.235